Bond lengths and angles of C[Si](C)(C)ON[C@H]1C[C@H]2CCC[C@H]2CS1, computed (isolated molecules, atoms numbered as in the SMILES, hydrogens last):

{"bond": "C1-Si2", "length_angstrom": 1.859}
{"bond": "Si2-C3", "length_angstrom": 1.857}
{"bond": "Si2-C4", "length_angstrom": 1.862}
{"bond": "Si2-O5", "length_angstrom": 1.672}
{"bond": "O5-N6", "length_angstrom": 1.443}
{"bond": "N6-C7", "length_angstrom": 1.448}
{"bond": "C7-C8", "length_angstrom": 1.519}
{"bond": "C8-C9", "length_angstrom": 1.528}
{"bond": "C9-C10", "length_angstrom": 1.529}
{"bond": "C10-C11", "length_angstrom": 1.543}
{"bond": "C11-C12", "length_angstrom": 1.547}
{"bond": "C12-C13", "length_angstrom": 1.534}
{"bond": "C13-C14", "length_angstrom": 1.520}
{"bond": "C14-S15", "length_angstrom": 1.809}
{"bond": "S15-C7", "length_angstrom": 1.827}
{"bond": "C13-C9", "length_angstrom": 1.534}
{"bond": "C1-H16", "length_angstrom": 1.090}
{"bond": "C1-H17", "length_angstrom": 1.091}
{"bond": "C1-H18", "length_angstrom": 1.091}
{"bond": "C3-H19", "length_angstrom": 1.090}
{"bond": "C3-H20", "length_angstrom": 1.090}
{"bond": "C3-H21", "length_angstrom": 1.091}
{"bond": "C4-H22", "length_angstrom": 1.091}
{"bond": "C4-H23", "length_angstrom": 1.091}
{"bond": "C4-H24", "length_angstrom": 1.090}
{"bond": "N6-H25", "length_angstrom": 1.017}
{"bond": "C7-H26", "length_angstrom": 1.092}
{"bond": "C8-H27", "length_angstrom": 1.094}
{"bond": "C8-H28", "length_angstrom": 1.093}
{"bond": "C9-H29", "length_angstrom": 1.093}
{"bond": "C10-H30", "length_angstrom": 1.091}
{"bond": "C10-H31", "length_angstrom": 1.090}
{"bond": "C11-H32", "length_angstrom": 1.088}
{"bond": "C11-H33", "length_angstrom": 1.089}
{"bond": "C12-H34", "length_angstrom": 1.089}
{"bond": "C12-H35", "length_angstrom": 1.090}
{"bond": "C13-H36", "length_angstrom": 1.096}
{"bond": "C14-H37", "length_angstrom": 1.092}
{"bond": "C14-H38", "length_angstrom": 1.090}

{"angle": "C1-Si2-C3", "value_degrees": 111.3}
{"angle": "C1-Si2-C4", "value_degrees": 110.2}
{"angle": "C1-Si2-O5", "value_degrees": 110.5}
{"angle": "C3-Si2-C4", "value_degrees": 111.2}
{"angle": "C3-Si2-O5", "value_degrees": 103.3}
{"angle": "C4-Si2-O5", "value_degrees": 110.1}
{"angle": "Si2-O5-N6", "value_degrees": 108.6}
{"angle": "O5-N6-C7", "value_degrees": 108.9}
{"angle": "N6-C7-C8", "value_degrees": 107.9}
{"angle": "N6-C7-S15", "value_degrees": 111.3}
{"angle": "C8-C7-S15", "value_degrees": 110.9}
{"angle": "C7-C8-C9", "value_degrees": 113.9}
{"angle": "C8-C9-C10", "value_degrees": 110.6}
{"angle": "C8-C9-C13", "value_degrees": 113.5}